Bond dissociation enthalpies of CCC(=O)CC(=O)O (computed, isolated molecules, 298.15 K, machine-learned potential, ±1.9 kJ/mol):

| bond | radicals formed | bond dissociation enthalpy (kJ/mol) |
| --- | --- | --- |
| C-C | [CH3] + [CH2]C(=O)CC(=O)O | 355.0 |
| C-C | [CH2]C + O=[C]CC(=O)O | 357.1 |
| C-C | CC[C]=O + [CH2]C(=O)O | 327.7 |
| C-C | [CH2]C(=O)CC + O=[C]O | 357.7 |
| C-O | CCC(=O)C[C]=O + [OH] | 456.8 |
| C-H | [CH2]CC(=O)CC(=O)O + [H] | 428.9 |
| C-H | C[CH]C(=O)CC(=O)O + [H] | 379.1 |
| C-H | CCC(=O)[CH]C(=O)O + [H] | 381.2 |
| O-H | CCC(=O)CC([O])=O + [H] | 462.8 |